Computed electron affinities of radicals (gas phase, 298.15 K, machine-learned potential, ±0.5 kcal/mol):

radical,anion,electron affinity (kcal/mol)
[C]#CC1CCN(C#C)C1,[C-]#CC1CCN(C#C)C1,73.9
[C]#CN1CCC(C#C)C1,[C-]#CN1CCC(C#C)C1,46.8
[C]#CC1CCN(C(=O)O)C1,[C-]#CC1CCN(C(=O)O)C1,75.5
C#CC1CCN(C([O])=O)C1,C#CC1CCN(C(=O)[O-])C1,79.2